Calculated geometry of NC[C@H]1CCCC[C@]2(CCC[C@@H]3C[C@H]4CC[C@H]5CO[C@]534)NNC[C@@H]12, C20H35N3O (gas phase, Å, at the energy minimum)

Rotational constants (GHz): 0.395, 0.131, 0.121

59
NC[C@H]1CCCC[C@]2(CCC[C@@H]3C[C@H]4CC[C@H]5CO[C@]534)NNC[C@@H]12 C20H35N3O
N -2.85 2.69 1.88
C -2.03 2.55 0.68
C -2.72 2.03 -0.59
C -2.04 2.69 -1.80
C -2.36 2.13 -3.19
C -1.51 0.92 -3.58
C -1.90 -0.38 -2.89
C -1.81 -0.40 -1.37
C -0.41 -0.14 -0.83
C 0.68 -1.03 -1.41
C 2.06 -0.79 -0.81
C 2.14 -1.01 0.69
C 1.71 0.18 1.60
C 3.06 0.13 2.33
C 2.99 -0.77 3.61
C 3.16 -2.28 3.20
C 4.16 -2.04 2.09
C 4.68 -2.49 0.71
O 4.63 -1.08 0.30
C 3.57 -0.92 1.29
N -2.23 -1.75 -0.94
N -2.78 -1.65 0.38
C -3.09 -0.23 0.65
C -2.89 0.49 -0.69
H -3.58 3.37 1.71
H -3.32 1.83 2.11
H -1.62 3.54 0.47
H -1.17 1.92 0.93
H -3.74 2.42 -0.56
H -0.96 2.67 -1.67
H -2.32 3.74 -1.78
H -3.42 1.88 -3.27
H -2.17 2.92 -3.92
H -1.59 0.76 -4.66
H -0.46 1.15 -3.38
H -1.30 -1.20 -3.28
H -2.94 -0.61 -3.16
H -0.14 0.91 -0.99
H -0.44 -0.27 0.26
H 0.39 -2.08 -1.25
H 0.74 -0.88 -2.49
H 2.40 0.23 -1.04
H 2.78 -1.45 -1.30
H 1.63 -1.95 0.94
H 0.84 0.03 2.23
H 1.58 1.09 1.02
H 3.58 1.06 2.51
H 2.07 -0.59 4.16
H 3.82 -0.52 4.27
H 2.22 -2.70 2.85
H 3.52 -2.87 4.03
H 5.04 -1.61 2.56
H 5.69 -2.90 0.65
H 3.98 -3.08 0.12
H -3.00 -2.04 -1.54
H -2.05 -1.95 1.01
H -2.42 0.16 1.41
H -4.12 -0.12 1.01
H -3.79 0.31 -1.28